Relaxed molecules, computed positions (Å). Atoms in no particular order

atom,x (Å),y (Å),z (Å)
H1,-1.531,0.252,-2.179
H2,-1.781,-2.232,2.093
C3,2.865,-0.654,0.500
C4,-1.402,-0.324,1.152
C5,-1.329,0.374,-0.054
O6,1.775,1.041,1.771
H7,2.219,-1.463,0.154
C8,-1.919,-1.646,-1.245
C9,1.493,1.218,-0.589
C10,-1.591,-0.293,-1.248
H11,-1.185,0.189,2.080
C12,0.432,2.235,-0.296
H13,3.324,-0.935,1.442
F14,-2.289,-3.615,-0.022
H15,-1.555,2.453,0.587
C16,2.028,0.583,0.678
H17,2.331,1.672,-1.126
H18,3.627,-0.500,-0.263
O19,-0.585,2.402,-1.292
H20,0.761,3.159,0.161
H21,-2.128,-2.181,-2.159
C22,-1.726,-1.674,1.171
C23,-1.977,-2.308,-0.033
C24,-0.948,1.811,-0.043
H25,1.096,0.437,-1.239

Bonds of each atom but hydrogen, with their lengths:
C3: H7 1.092, H13 1.085, C16 1.504, H18 1.089
C4: C5 1.395, H11 1.082, C22 1.388
C5: C4 1.395, C10 1.393, C24 1.487
O6: C16 1.212
C8: C10 1.392, H21 1.079, C23 1.382
C9: C12 1.499, C16 1.515, H17 1.094, H25 1.091
C10: H1 1.080, C5 1.393, C8 1.392
C12: C9 1.499, O19 1.433, H20 1.082, C24 1.466
F14: C23 1.344
C16: C3 1.504, O6 1.212, C9 1.515
O19: C12 1.433, C24 1.429
C22: H2 1.079, C4 1.388, C23 1.384
C23: C8 1.382, F14 1.344, C22 1.384
C24: C5 1.487, C12 1.466, H15 1.085, O19 1.429

Double bond: O6=C16
Aromatic bonds: C4:C5, C4:C22, C5:C10, C8:C10, C8:C23, C22:C23

SMILES: CC(=O)C[C@H]1O[C@H]1c1ccc(F)cc1

Atoms in the order of the SMILES: C3, C16, O6, C9, C12, O19, C24, C5, C4, C22, C23, F14, C8, C10


atom,x (Å),y (Å),z (Å)
C1,-0.468,0.018,-1.026
C2,1.373,-1.618,-0.308
O3,-1.534,-0.936,0.880
C4,0.182,-1.314,-1.231
O5,-0.146,-2.144,-2.044
H6,-1.264,0.148,-1.757
H7,0.256,0.822,-1.153
C8,0.155,2.092,1.271
C9,-1.079,0.060,0.365
O10,-0.795,2.526,0.299
C11,-1.109,1.371,1.074
O12,1.874,-2.833,-0.480
H13,0.247,2.730,2.139
H14,1.067,1.665,0.877
O15,1.802,-0.809,0.468
H16,-1.904,1.480,1.799
H17,1.343,-3.257,-1.174

Bonds of each atom but hydrogen, with their lengths:
C1: C4 1.496, H6 1.089, H7 1.089, C9 1.520
C2: C4 1.537, O12 1.325, O15 1.200
O3: C9 1.210
C4: C1 1.496, C2 1.537, O5 1.207
O5: C4 1.207
C8: O10 1.427, C11 1.468, H13 1.081, H14 1.081
C9: C1 1.520, O3 1.210, C11 1.491
O10: C8 1.427, C11 1.426
C11: C8 1.468, C9 1.491, O10 1.426, H16 1.081
O12: C2 1.325, H17 0.971
O15: C2 1.200

Double bonds: C2=O15, O3=C9, C4=O5

SMILES: O=C(O)C(=O)CC(=O)[C@H]1CO1

Atoms in the order of the SMILES: O15, C2, O12, C4, O5, C1, C9, O3, C11, C8, O10


atom,x (Å),y (Å),z (Å)
H1,3.273,2.675,0.725
H2,0.412,3.542,1.774
H3,-3.341,-2.502,-1.024
H4,2.616,4.209,0.126
C5,-2.764,-3.426,-1.007
H6,-3.425,-4.258,-0.782
C7,0.469,2.492,1.485
C8,-1.374,-1.031,0.177
C9,-0.828,-2.405,-0.178
H10,-0.449,-2.380,-1.205
P11,1.019,2.441,-0.266
O12,-1.780,-3.402,0.010
H13,-2.301,-3.589,-1.985
C14,2.708,3.144,-0.081
C15,1.523,0.696,-0.445
H16,3.255,3.035,-1.016
H17,2.535,0.470,-0.769
N18,0.796,-0.349,-0.333
H19,0.019,-2.619,0.469
H20,1.159,1.977,2.150
H21,-0.520,2.053,1.573
O22,-0.513,0.030,0.063
O23,-2.488,-0.803,0.541

Bonds of each atom but hydrogen, with their lengths:
C5: H3 1.089, H6 1.086, O12 1.415, H13 1.094
C7: H2 1.091, P11 1.836, H20 1.088, H21 1.086
C8: C9 1.521, O22 1.371, O23 1.194
C9: C8 1.521, H10 1.095, O12 1.391, H19 1.087
P11: C7 1.836, C14 1.839, C15 1.825
O12: C5 1.415, C9 1.391
C14: H1 1.090, H4 1.089, P11 1.839, H16 1.089
C15: P11 1.825, H17 1.086, N18 1.278
N18: C15 1.278, O22 1.419
O22: C8 1.371, N18 1.419
O23: C8 1.194

Double bonds: C8=O23, C15=N18

SMILES: COCC(=O)O/N=C\P(C)C

Atoms in the order of the SMILES: C5, O12, C9, C8, O23, O22, N18, C15, P11, C14, C7